Enthalpies of homolysis, computed (isolated molecules, 298.15 K, from a machine-learned potential, ±0.02 eV)

COC(=O)c1cccnc1C(F)F

| bond | radicals formed | enthalpy of homolysis (eV) |
| --- | --- | --- |
| C-H | COC(=O)c1c[c]cnc1C(F)F + [H] (hydrogen atom) | 4.944 |
| C-H | COC(=O)c1[c]ccnc1C(F)F + [H] (hydrogen atom) | 4.935 |
| C-H | COC(=O)c1cc[c]nc1C(F)F + [H] (hydrogen atom) | 4.693 |
| C-F | COC(=O)c1cccnc1[CH]F + [F] (fluorine atom) | 4.584 |
| C-C | CO[C]=O + FC(F)c1[c]cccn1 | 4.494 |
| C-H | [CH2]OC(=O)c1cccnc1C(F)F + [H] (hydrogen atom) | 4.325 |
| C-O | C[O] (methoxy radical) + O=[C]c1cccnc1C(F)F | 4.307 |
| C-C | COC(=O)c1[c]nccc1 + F[CH]F | 4.215 |
| C-H | COC(=O)c1cccnc1[C](F)F + [H] (hydrogen atom) | 4.154 |
| C-O | [CH3] (methyl radical) + [O]C(=O)c1cccnc1C(F)F | 3.845 |

COC(=O)c1cccnc1NN

| bond | radicals formed | enthalpy of homolysis (eV) |
| --- | --- | --- |
| C-H | COC(=O)c1c[c]cnc1NN + [H] (hydrogen atom) | 4.988 |
| C-H | COC(=O)c1[c]ccnc1NN + [H] (hydrogen atom) | 4.895 |
| C-C | CO[C]=O + NNc1[c]cccn1 | 4.797 |
| C-H | COC(=O)c1cc[c]nc1NN + [H] (hydrogen atom) | 4.631 |
| C-O | C[O] (methoxy radical) + NNc1ncccc1[C]=O | 4.342 |
| C-H | [CH2]OC(=O)c1cccnc1NN + [H] (hydrogen atom) | 4.305 |
| C-N | COC(=O)c1[c]nccc1 + [NH]N | 3.873 |
| C-O | [CH3] (methyl radical) + NNc1ncccc1C([O])=O | 3.864 |
| N-H | COC(=O)c1cccnc1[N]N + [H] (hydrogen atom) | 3.545 |
| N-H | COC(=O)c1cccnc1N[NH] + [H] (hydrogen atom) | 3.500 |
| N-N | COC(=O)c1cccnc1[NH] + [NH2] (amino radical) | 2.891 |

COC(=O)c1ccnc(C(N)NCc2cc[nH]c2)c1OC

| bond | radicals formed | enthalpy of homolysis (eV) |
| --- | --- | --- |
| C-H | COC(=O)c1ccnc(C(N)NCc2[c][nH]cc2)c1OC + [H] (hydrogen atom) | 5.193 |
| C-H | COC(=O)c1ccnc(C(N)NCc2c[c][nH]c2)c1OC + [H] (hydrogen atom) | 5.184 |
| C-H | COC(=O)c1ccnc(C(N)NCc2[c]c[nH]c2)c1OC + [H] (hydrogen atom) | 5.171 |
| C-H | COC(=O)c1[c]cnc(C(N)NCc2cc[nH]c2)c1OC + [H] (hydrogen atom) | 4.930 |
| C-H | COC(=O)c1c[c]nc(C(N)NCc2cc[nH]c2)c1OC + [H] (hydrogen atom) | 4.693 |
| C-C | [CH2]NC(N)c1nccc(C(=O)OC)c1OC + [c]1cc[nH]c1 | 4.440 |
| N-H | COC(=O)c1ccnc(C([NH])NCc2cc[nH]c2)c1OC + [H] (hydrogen atom) | 4.428 |
| C-C | CO[C]=O + COc1[c]ccnc1C(N)NCc1cc[nH]c1 | 4.426 |
| C-H | [CH2]OC(=O)c1ccnc(C(N)NCc2cc[nH]c2)c1OC + [H] (hydrogen atom) | 4.332 |
| C-O | C[O] (methoxy radical) + COc1c([C]=O)ccnc1C(N)NCc1cc[nH]c1 | 4.321 |
| C-H | [CH2]Oc1c(C(=O)OC)ccnc1C(N)NCc1cc[nH]c1 + [H] (hydrogen atom) | 4.305 |
| N-H | COC(=O)c1ccnc(C(N)[N]Cc2cc[nH]c2)c1OC + [H] (hydrogen atom) | 4.254 |
| C-O | COC(=O)c1[c]c(C(N)NCc2cc[nH]c2)ncc1 + C[O] (methoxy radical) | 4.192 |
| N-H | COC(=O)c1ccnc(C(N)NCC2=C[N]C=C2)c1OC + [H] (hydrogen atom) | 4.036 |
| C-C | COC(=O)c1ccn[c]c1OC + N[CH]NCc1cc[nH]c1 | 3.939 |
| C-O | [CH3] (methyl radical) + COc1c(C([O])=O)ccnc1C(N)NCc1cc[nH]c1 | 3.763 |
| C-H | COC(=O)c1ccnc(C(N)N[CH]c2cc[nH]c2)c1OC + [H] (hydrogen atom) | 3.673 |
| C-H | COC(=O)c1ccnc([C](N)NCc2cc[nH]c2)c1OC + [H] (hydrogen atom) | 3.466 |
| C-N | COC(=O)c1ccnc(C([NH])N)c1OC + [CH2]c1cc[nH]c1 | 3.191 |
| C-N | COC(=O)c1ccnc([CH]NCc2cc[nH]c2)c1OC + [NH2] (amino radical) | 2.866 |
| C-N | COC(=O)c1ccnc([CH]N)c1OC + [NH]Cc1cc[nH]c1 | 2.806 |
| C-O | COC(=O)c1ccnc(C(N)NCc2cc[nH]c2)c1[O] + [CH3] (methyl radical) | 2.689 |

COC(=O)c1ccnc2ccccc12

| bond | radicals formed | enthalpy of homolysis (eV) |
| --- | --- | --- |
| C-H | COC(=O)c1ccnc2[c]cccc12 + [H] (hydrogen atom) | 4.987 |
| C-H | COC(=O)c1[c]cnc2ccccc12 + [H] (hydrogen atom) | 4.932 |
| C-H | COC(=O)c1ccnc2cc[c]cc12 + [H] (hydrogen atom) | 4.891 |
| C-H | COC(=O)c1ccnc2c[c]ccc12 + [H] (hydrogen atom) | 4.891 |
| C-H | COC(=O)c1ccnc2ccc[c]c12 + [H] (hydrogen atom) | 4.877 |
| C-H | COC(=O)c1c[c]nc2ccccc12 + [H] (hydrogen atom) | 4.620 |
| C-C | CO[C]=O + [c]1ccnc2ccccc12 | 4.504 |
| C-O | C[O] (methoxy radical) + O=[C]c1ccnc2ccccc12 | 4.312 |
| C-H | [CH2]OC(=O)c1ccnc2ccccc12 + [H] (hydrogen atom) | 4.308 |
| C-O | [CH3] (methyl radical) + [O]C(=O)c1ccnc2ccccc12 | 3.794 |